Tautomeric equilibria (calculated, isolated molecules, 298.15 K, ±1.9 kJ/mol)

tautomer A,tautomer B,ΔH (A to B) (kJ/mol),ΔG (A to B) (kJ/mol)
CC(=O)CSCS,CC(O)=CSCS,24,24
CC(=O)CSCS,C=C(O)CSCS,44,46
CC(=O)CSCS(C)(=O)=O,CC(O)=CSCS(C)(=O)=O,28,28
CC(=O)CSCS(C)(=O)=O,C=C(O)CSCS(C)(=O)=O,44,47
CC(=O)CSCc1ccccc1,C=C(O)CSCc1ccccc1,44,47
CC(=O)CSCc1ccccc1,CC(O)=CSCc1ccccc1,44,46